**Computed conformers (isolated molecules, atoms numbered as in the SMILES, hydrogens last, from a machine-learned potential, ±0.1 kcal/mol)**

CC[P@@](CNC)[C@@]12CC[C@@H]1[C@H](C(=O)NC1CCCCC1)CS2

conformer: shape | ΔE (kcal/mol)
1: C1-C2-P3-C4 -50°; C2-P3-C4-N5 -174°; P3-C4-N5-C6 179°; C2-P3-C7-C8 71°; C10-C11-C12-O13 -85°; N14 on C15 equatorial | 0.00
2: C1-C2-P3-C4 160°; C2-P3-C4-N5 -80°; P3-C4-N5-C6 -80°; C2-P3-C7-C8 -160°; C10-C11-C12-O13 -92°; N14 on C15 equatorial | 2.26
3: C1-C2-P3-C4 83°; C2-P3-C4-N5 -169°; P3-C4-N5-C6 72°; C2-P3-C7-C8 88°; C10-C11-C12-O13 -15°; N14 on C15 equatorial | 3.00
4: C1-C2-P3-C4 67°; C2-P3-C4-N5 37°; P3-C4-N5-C6 168°; C2-P3-C7-C8 95°; C10-C11-C12-O13 -19°; N14 on C15 equatorial | 3.65
5: C1-C2-P3-C4 157°; C2-P3-C4-N5 38°; P3-C4-N5-C6 -172°; C2-P3-C7-C8 -157°; C10-C11-C12-O13 94°; N14 on C15 equatorial | 5.01

CC[P@@](CNC)[C@@]12CC[C@H]1[C@H](C(=O)NC1CCCCC1)CS2

1: C1-C2-P3-C4 -46°; C2-P3-C4-N5 -145°; P3-C4-N5-C6 -171°; C2-P3-C7-C8 -28°; C10-C11-C12-O13 -74°; N14 on C15 equatorial | 0.00
2: C1-C2-P3-C4 164°; C2-P3-C4-N5 -147°; P3-C4-N5-C6 -173°; C2-P3-C7-C8 -29°; C10-C11-C12-O13 -55°; N14 on C15 equatorial | 0.13
3: C1-C2-P3-C4 169°; C2-P3-C4-N5 58°; P3-C4-N5-C6 167°; C2-P3-C7-C8 19°; C10-C11-C12-O13 -124°; N14 on C15 equatorial | 1.68
4: C1-C2-P3-C4 94°; C2-P3-C4-N5 -71°; P3-C4-N5-C6 -175°; C2-P3-C7-C8 -158°; C10-C11-C12-O13 -111°; N14 on C15 equatorial | 1.83
5: C1-C2-P3-C4 83°; C2-P3-C4-N5 -167°; P3-C4-N5-C6 75°; C2-P3-C7-C8 83°; C10-C11-C12-O13 -127° | 1.93

CC[P@@](CNC)[C@]12CC[C@@H]1[C@@H](C(=O)NC1CCCCC1)CS2

1: C1-C2-P3-C4 59°; C2-P3-C4-N5 54°; P3-C4-N5-C6 100°; C2-P3-C7-C8 -177°; C10-C11-C12-O13 93°; N14 on C15 axial | 0.00
2: C1-C2-P3-C4 -59°; C2-P3-C4-N5 -161°; P3-C4-N5-C6 174°; C2-P3-C7-C8 -83°; C10-C11-C12-O13 78°; N14 on C15 axial | 1.65
3: C1-C2-P3-C4 71°; C2-P3-C4-N5 -93°; P3-C4-N5-C6 -76°; C2-P3-C7-C8 177°; C10-C11-C12-O13 71° | 2.08

CC[P@@](CNN)c1ccccc1

1: C1-C2-P3-C4 69°; C2-P3-C4-N5 48°; P3-C4-N5-N6 173°; C4-N5-N6-H21 85°; C2-P3-C7-C8 7° | 0.00
2: C1-C2-P3-C4 -169°; C2-P3-C4-N5 175°; P3-C4-N5-N6 60°; C4-N5-N6-H21 -31°; C2-P3-C7-C8 137° | 0.40
3: C1-C2-P3-C4 -175°; C2-P3-C4-N5 -79°; P3-C4-N5-N6 -77°; C4-N5-N6-H21 82°; C2-P3-C7-C8 -51° | 0.79
4: C1-C2-P3-C4 -177°; C2-P3-C4-N5 52°; P3-C4-N5-N6 178°; C4-N5-N6-H21 -85°; C2-P3-C7-C8 169° | 0.91
5: C1-C2-P3-C4 -51°; C2-P3-C4-N5 -173°; P3-C4-N5-N6 174°; C4-N5-N6-H21 -85°; C2-P3-C7-C8 62° | 1.60

CC[P@@](CS(=O)(=O)NC(=O)O)c1n[nH]nc1C

1: C1-C2-P3-C4 68°; C2-P3-C4-S5 43°; P3-C4-S5-O6 -54°; C4-S5-N8-C9 75°; S5-N8-C9-O10 -156°; hydrogen bond N8-H···N13 2.06 Å; hydrogen bond O11-H···O7 1.78 Å | 0.00
2: C1-C2-P3-C4 78°; C2-P3-C4-S5 -168°; P3-C4-S5-O6 179°; C4-S5-N8-C9 59°; S5-N8-C9-O10 -4° | 1.43
3: C1-C2-P3-C4 173°; C2-P3-C4-S5 79°; P3-C4-S5-O6 -170°; C4-S5-N8-C9 -63°; S5-N8-C9-O10 -2°; hydrogen bond N8-H···N13 2.26 Å | 2.23
4: C1-C2-P3-C4 76°; C2-P3-C4-S5 175°; P3-C4-S5-O6 146°; C4-S5-N8-C9 90°; S5-N8-C9-O10 -163°; hydrogen bond O11-H···O7 1.78 Å | 2.40
5: C1-C2-P3-C4 67°; C2-P3-C4-S5 43°; P3-C4-S5-O6 170°; C4-S5-N8-C9 -109°; S5-N8-C9-O10 179°; hydrogen bond O11-H···O7 1.74 Å | 2.93

CC[P@@](C[N+](=O)[O-])c1cccc2nn(P(C)C)nc12

1: C1-C2-P3-C4 69°; C2-P3-C4-N5 51°; P3-C4-N5-O6 90°; C2-P3-C8-C9 17°; N13-N14-P15-C16 129° | 0.00
2: C1-C2-P3-C4 -172°; C2-P3-C4-N5 53°; P3-C4-N5-O6 95°; C2-P3-C8-C9 145°; N13-N14-P15-C16 32° | 0.05
3: C1-C2-P3-C4 170°; C2-P3-C4-N5 50°; P3-C4-N5-O6 89°; C2-P3-C8-C9 15°; N13-N14-P15-C16 51° | 0.53
4: C1-C2-P3-C4 69°; C2-P3-C4-N5 51°; P3-C4-N5-O6 91°; C2-P3-C8-C9 19°; N13-N14-P15-C16 -125° | 0.62
5: C1-C2-P3-C4 171°; C2-P3-C4-N5 53°; P3-C4-N5-O6 -85°; C2-P3-C8-C9 13°; N13-N14-P15-C16 132° | 0.73